Geometry, computed (isolated molecules, Å, at the energy minimum)

O=S(=O)(Nc1ccc2ncncc2c1)[C@]12CCCC[C@@H]1CCC2, C17H21N3O2S

Rotational constants (GHz): 0.554, 0.152, 0.139

44
O=S(=O)(Nc1ccc2ncncc2c1)[C@]12CCCC[C@@H]1CCC2 C17H21N3O2S
N -3.7884 2.1040 3.6885
H -0.0481 1.1293 -0.5198
C -2.9544 1.1859 3.2634
N 1.4567 -0.0324 1.4405
O 0.0023 -1.9596 0.8851
C 0.7466 -1.7519 -2.2765
C 2.0684 -2.4940 -2.4156
H 1.8469 2.5404 1.5774
H -2.2901 0.4404 -1.3564
H 2.1837 -3.2393 -1.6312
C 0.4949 0.8881 1.9075
C 0.0035 3.2193 2.3932
C -0.7441 0.5005 2.3571
H 2.2125 0.6104 -2.4319
S 1.2109 -1.3318 0.4554
C 2.3863 -0.1486 -1.6677
H 0.6417 -1.1510 -3.1926
O 2.4534 -2.0337 0.5062
H -0.6801 -3.2153 -2.9214
C -0.5669 -2.4927 -2.1112
H -4.0234 4.1335 4.0226
C -1.6498 1.4875 2.8045
N -2.1513 3.8051 3.2746
H 0.2806 4.2629 2.4203
C 3.1244 -1.3742 -2.2676
H -0.0615 0.8395 -2.2448
C -1.2884 2.8493 2.8328
H 3.9367 -1.6913 -1.6204
H -2.6645 -1.9592 -1.9845
H -0.5872 -3.0451 -1.1726
C -1.5280 -0.3190 -1.1732
H 2.1356 -3.0019 -3.3766
C -0.1501 0.3466 -1.2718
H 3.5515 -1.1114 -3.2341
H 2.4079 0.2982 1.4003
C 1.0051 -0.6579 -1.2202
H -1.7497 -1.0609 -3.1803
C 0.8638 2.2591 1.9343
H -3.2985 0.1571 3.2702
H 2.9546 0.3296 -0.8702
C -3.3277 3.3849 3.6686
H -1.6839 -0.6882 -0.1613
H -1.0252 -0.5417 2.3654
C -1.7068 -1.4705 -2.1660

O=S(=O)(Nc1ccc2ocnc2c1)c1ccccc1, C13H10N2O3S

Rotational constants (GHz): 0.581, 0.267, 0.214

29
O=S(=O)(Nc1ccc2ocnc2c1)c1ccccc1 C13H10N2O3S
C -0.3173 -3.3742 0.9382
C 0.9819 2.6124 1.2963
S -1.6558 -0.2750 -2.0695
H -0.8617 3.7418 1.2893
C -0.6698 2.3535 -0.3545
H 3.4825 2.5768 3.2052
N 2.9608 1.5213 1.4434
H 0.3624 0.3339 -2.7315
C 0.1244 1.3703 -0.9689
C -1.1816 -1.5045 -0.9023
H -1.6191 2.5994 -0.8047
O -2.7346 0.4644 -1.5062
C -0.1235 -3.6006 -0.4213
H 0.0191 -4.1068 1.6580
H -1.8949 -0.3706 0.7715
C 1.3605 0.9987 -0.4541
H -0.4272 -2.8239 -2.4125
C 1.7879 1.6551 0.6948
H 0.3555 -4.5090 -0.7569
C -0.5535 -2.6624 -1.3516
N -0.3591 0.7493 -2.1577
H -1.1063 -2.0467 2.4306
C 2.8006 2.3646 2.4007
H 1.9601 0.2279 -0.9182
C -0.2567 2.9889 0.8083
C -1.3886 -1.2707 0.4544
O 1.6388 3.0757 2.4039
C -0.9498 -2.2146 1.3750
O -1.7351 -0.8748 -3.3596